Effects of one substituent (calculated, isolated molecules, 298.15 K, ±0.7 kcal/mol)

**Addition of hydrogen cyanide to the carbonyl group with C#N**

substituent: molecule | product | reaction enthalpy (kcal/mol)
- fluoro: O=C(O)c1cccc(C(=O)CF)c1 | N#CC(O)(CF)c1cccc(C(=O)O)c1 | -11.1
- dimethylamino: CN(C)CC(=O)c1cccc(C(=O)O)c1 | CN(C)CC(O)(C#N)c1cccc(C(=O)O)c1 | -11.2
- ethyl: CCCC(=O)c1cccc(C(=O)O)c1 | CCCC(O)(C#N)c1cccc(C(=O)O)c1 | -7.9
- trifluoromethyl: O=C(O)c1cccc(C(=O)CC(F)(F)F)c1 | N#CC(O)(CC(F)(F)F)c1cccc(C(=O)O)c1 | -7.1
- carboxy: O=C(O)CC(=O)c1cccc(C(=O)O)c1 | N#CC(O)(CC(=O)O)c1cccc(C(=O)O)c1 | -10.7
- vinyl: C=CCC(=O)c1cccc(C(=O)O)c1 | C=CCC(O)(C#N)c1cccc(C(=O)O)c1 | -9.5
- phenyl: O=C(O)c1cccc(C(=O)Cc2ccccc2)c1 | N#CC(O)(Cc1ccccc1)c1cccc(C(=O)O)c1 | -9.3
- bromo: O=C(O)c1cccc(C(=O)CBr)c1 | N#CC(O)(CBr)c1cccc(C(=O)O)c1 | -9.6
- methyl: CCC(=O)c1cccc(C(=O)O)c1 | CCC(O)(C#N)c1cccc(C(=O)O)c1 | -8.1
- hydroxymethyl: O=C(O)c1cccc(C(=O)CCO)c1 | N#CC(O)(CCO)c1cccc(C(=O)O)c1 | -8.4
- H: CC(=O)c1cccc(C(=O)O)c1 | CC(O)(C#N)c1cccc(C(=O)O)c1 | -7.3
- ethynyl: C#CCC(=O)c1cccc(C(=O)O)c1 | C#CCC(O)(C#N)c1cccc(C(=O)O)c1 | -9.2

**Deprotonation enthalpy**

substituent: molecule | product | deprotonation enthalpy (kcal/mol)
- methoxycarbonyl: COC(=O)CC#CCC=O | COC(=O)[CH-]C#CCC=O | 348.5
- formyl: O=CCC#CCC=O | O=C[CH-]C#CCC=O | 341.9
- methylsulfonyl: CS(=O)(=O)CC#CCC=O | CS(=O)(=O)[CH-]C#CCC=O | 346.0
- carbamoyl: NC(=O)CC#CCC=O | NC(=O)[CH-]C#CCC=O | 353.1
- acetyl: CC(=O)CC#CCC=O | CC(=O)[CH-]C#CCC=O | 345.2
- nitro: O=CCC#CC[N+](=O)[O-] | O=CCC#C[CH-][N+](=O)[O-] | 335.3
- cyano: N#CCC#CCC=O | N#C[CH-]C#CCC=O | 344.6
- carboxy: O=CCC#CCC(=O)O | O=CCC#C[CH-]C(=O)O | 346.3

**Loss of hydrogen from the alcohol**

- phenoxy: O=C(CF)C(O)Oc1ccccc1 | O=C(CF)C(=O)Oc1ccccc1 + [H][H] | 12.5
- carbamoyl: NC(=O)C(O)C(=O)CF | NC(=O)C(=O)C(=O)CF + [H][H] | 28.1
- 2-thienyl: O=C(CF)C(O)c1cccs1 | O=C(CF)C(=O)c1cccs1 + [H][H] | 17.2
- methoxymethyl: COCC(O)C(=O)CF | COCC(=O)C(=O)CF + [H][H] | 23.4
- formyl: O=CC(O)C(=O)CF | O=CC(=O)C(=O)CF + [H][H] | 28.7
- H: O=C(CO)CF | O=CC(=O)CF + [H][H] | 25.8